Conformers of O=S(=O)([C@@H]1CCOC1)[C@@H]1c2c(Cl)cc(O)cc2[C@@H](Cl)C[C@@H]1Br (calculated, isolated molecules, atoms numbered as in the SMILES, hydrogens last, machine-learned potential, ±0.4 kJ/mol)

conformer: shape | relative energy (kJ/mol)
- 1: O1-S2-C4-C5 -73°; O1-S2-C9-C10 88°; C13-C14-O15-H32 179° | 0.00
- 2: O1-S2-C4-C5 -73°; O1-S2-C9-C10 87°; C13-C14-O15-H32 -2° | 0.41
- 3: O1-S2-C4-C5 45°; O1-S2-C9-C10 164°; C13-C14-O15-H32 178° | 5.70